**Enthalpies of isomers of C9H10O2S (calculated, gas phase, 298.15 K, ±0.5 kcal/mol)**

isomer: ΔH relative to the lowest isomer listed (kcal/mol)
CC(=O)Cc1ccc([C@H]2CO2)s1: 39.3
COC(=O)c1ccc(SC)cc1: 0.0
CC(=O)c1cccc(OCS)c1: 13.8
C=CCc1ccc(CC(=O)O)s1: 10.7
O=C(O)Cc1ccc(C2CC2)s1: 16.1
CSc1cccc(OCC=O)c1: 25.8